Calculated conformers (gas phase, atoms numbered as in the SMILES, hydrogens last, machine-learned potential, ±0.004 eV):

**CC(C)(CN)CCO**

| conformer | shape | relative energy (eV) |
| --- | --- | --- |
| 1 | C1-C2-C4-N5 -170°; C2-C4-N5-H17 67°; C1-C2-C6-C7 177°; C2-C6-C7-O8 75°; C6-C7-O8-H23 -65°; hydrogen bond O8-H···N5 1.85 Å | 0.000 |
| 2 | C1-C2-C4-N5 68°; C2-C4-N5-H17 -178°; C1-C2-C6-C7 -167°; C2-C6-C7-O8 84°; C6-C7-O8-H23 -25°; hydrogen bond O8-H···N5 1.92 Å | 0.034 |
| 3 | C1-C2-C4-N5 -164°; C2-C4-N5-H17 78°; C1-C2-C6-C7 -157°; C2-C6-C7-O8 -57°; C6-C7-O8-H23 77°; hydrogen bond O8-H···N5 1.96 Å | 0.072 |
| 4 | C1-C2-C4-N5 177°; C2-C4-N5-H17 -84°; C1-C2-C6-C7 -64°; C2-C6-C7-O8 -78°; C6-C7-O8-H23 -179°; hydrogen bond N5-H···O8 2.23 Å | 0.121 |
| 5 | C1-C2-C4-N5 177°; C2-C4-N5-H17 -54°; C1-C2-C6-C7 -69°; C2-C6-C7-O8 -82°; C6-C7-O8-H23 90° | 0.177 |

**CC(C)(CN)CCl**

| conformer | shape | relative energy (eV) |
| --- | --- | --- |
| 1 | C1-C2-C4-N5 -68°; C2-C4-N5-H16 -85°; C1-C2-C6-Cl7 174° | 0.000 |
| 2 | C1-C2-C4-N5 179°; C2-C4-N5-H16 166°; C1-C2-C6-Cl7 -63° | 0.038 |
| 3 | C1-C2-C4-N5 58°; C2-C4-N5-H16 -80°; C1-C2-C6-Cl7 59° | 0.065 |
| 4 | C1-C2-C4-N5 -61°; C2-C4-N5-H16 -60°; C1-C2-C6-Cl7 62° | 0.074 |
| 5 | C1-C2-C4-N5 -57°; C2-C4-N5-H16 -63°; C1-C2-C6-Cl7 -60° | 0.082 |

**CC(C)(CN)c1ccccc1**

| conformer | shape | relative energy (eV) |
| --- | --- | --- |
| 1 | C1-C2-C4-N5 177°; C2-C4-N5-H20 -56°; C1-C2-C6-C7 -60° | 0.000 |
| 2 | C1-C2-C4-N5 59°; C2-C4-N5-H20 61°; C1-C2-C6-C7 -129° | 0.055 |
| 3 | C1-C2-C4-N5 -60°; C2-C4-N5-H20 -78°; C1-C2-C6-C7 -117° | 0.086 |
| 4 | C1-C2-C4-N5 -57°; C2-C4-N5-H20 -176°; C1-C2-C6-C7 -56° | 0.095 |

**CC(C)(CO)C(F)(F)F**

| conformer | shape | relative energy (eV) |
| --- | --- | --- |
| 1 | C1-C2-C4-O5 -47°; C2-C4-O5-H18 -66°; C1-C2-C6-F7 -178° | 0.000 |
| 2 | C1-C2-C4-O5 -61°; C2-C4-O5-H18 179°; C1-C2-C6-F7 60° | 0.023 |
| 3 | C1-C2-C4-O5 -60°; C2-C4-O5-H18 81°; C1-C2-C6-F7 62° | 0.032 |
| 4 | C1-C2-C4-O5 172°; C2-C4-O5-H18 175°; C1-C2-C6-F7 -177° | 0.081 |
| 5 | C1-C2-C4-O5 175°; C2-C4-O5-H18 -70°; C1-C2-C6-F7 63° | 0.087 |